Conformers (calculated, isolated molecules, atoms numbered as in the SMILES, hydrogens last, machine-learned potential, ±0.1 kcal/mol)

COCC(=O)NCC(=O)O:

| conformer | shape | relative energy (kcal/mol) |
| --- | --- | --- |
| 1 | C1-O2-C3-C4 -178°; O2-C3-C4-O5 -177°; C3-C4-N6-C7 -175°; C4-N6-C7-C8 -76°; N6-C7-C8-O9 -122°; hydrogen bond O10-H···O5 1.76 Å | 0.00 |
| 2 | C1-O2-C3-C4 -179°; O2-C3-C4-O5 -177°; C3-C4-N6-C7 179°; C4-N6-C7-C8 -175°; N6-C7-C8-O9 -1° | 0.14 |
| 3 | C1-O2-C3-C4 79°; O2-C3-C4-O5 -159°; C3-C4-N6-C7 -170°; C4-N6-C7-C8 91°; N6-C7-C8-O9 3° | 0.27 |
| 4 | C1-O2-C3-C4 84°; O2-C3-C4-O5 -167°; C3-C4-N6-C7 177°; C4-N6-C7-C8 179°; N6-C7-C8-O9 0° | 0.62 |
| 5 | C1-O2-C3-C4 177°; O2-C3-C4-O5 -179°; C3-C4-N6-C7 -172°; C4-N6-C7-C8 92°; N6-C7-C8-O9 3° | 0.75 |

OB(OCc1cccc(C(F)F)c1)n1cccn1:

| conformer | shape | relative energy (kcal/mol) |
| --- | --- | --- |
| 1 | H19-O1-B2-O3 179°; O1-B2-O3-C4 2°; B2-O3-C4-C5 90°; O3-C4-C5-C6 -93°; C8-C9-C10-F11 -48°; hydrogen bond O1-H···N18 2.21 Å | 0.00 |
| 2 | H19-O1-B2-O3 -179°; O1-B2-O3-C4 -3°; B2-O3-C4-C5 -85°; O3-C4-C5-C6 102°; C8-C9-C10-F11 124°; hydrogen bond O1-H···N18 2.21 Å | 0.01 |
| 3 | H19-O1-B2-O3 -179°; O1-B2-O3-C4 -1°; B2-O3-C4-C5 -91°; O3-C4-C5-C6 -91°; C8-C9-C10-F11 -122°; hydrogen bond O1-H···N18 2.21 Å | 0.08 |
| 4 | H19-O1-B2-O3 -3°; O1-B2-O3-C4 172°; B2-O3-C4-C5 -91°; O3-C4-C5-C6 93°; C8-C9-C10-F11 -58° | 4.30 |

CC(C)(CO)[C@H]1C[C@@H](/C(=N/O)B(O)O)C[C@]1(N)O:

| conformer | shape | relative energy (kcal/mol) |
| --- | --- | --- |
| 1 | C1-C2-C4-O5 -179°; C2-C4-O5-H27 176°; C1-C2-C6-C7 -48°; C7-C8-C9-N10 -119°; C9-N10-O11-H32 180°; hydrogen bond O14-H···O11 1.84 Å | 0.00 |
| 2 | C1-C2-C4-O5 -60°; C2-C4-O5-H27 -77°; C1-C2-C6-C7 -180°; C7-C8-C9-N10 20°; C9-N10-O11-H32 3°; hydrogen bond O11-H···O13 1.81 Å | 6.84 |
| 3 | C1-C2-C4-O5 -53°; C2-C4-O5-H27 -70°; C1-C2-C6-C7 63°; C7-C8-C9-N10 22°; C9-N10-O11-H32 0°; hydrogen bond O11-H···O13 1.82 Å | 10.07 |
| 4 | C1-C2-C4-O5 57°; C2-C4-O5-H27 -71°; C1-C2-C6-C7 51°; C7-C8-C9-N10 -114°; C9-N10-O11-H32 2°; hydrogen bond O11-H···O13 1.80 Å; hydrogen bond N17-H···O14 2.19 Å | 11.99 |
| 5 | C1-C2-C4-O5 -59°; C2-C4-O5-H27 173°; C1-C2-C6-C7 -47°; C7-C8-C9-N10 4°; C9-N10-O11-H32 -2°; hydrogen bond O11-H···O14 1.83 Å | 12.36 |

CC(C)(CO)[C@H]1C[C@@H](/C(=N\O)B(O)O)C[C@]1(N)O:

| conformer | shape | relative energy (kcal/mol) |
| --- | --- | --- |
| 1 | C1-C2-C4-O5 61°; C2-C4-O5-H27 -180°; C1-C2-C6-C7 -44°; C7-C8-C9-N10 -118°; C9-N10-O11-H32 -180°; hydrogen bond O13-H···N17 1.87 Å; hydrogen bond O14-H···N10 2.18 Å | 0.00 |
| 2 | C1-C2-C4-O5 64°; C2-C4-O5-H27 -175°; C1-C2-C6-C7 -48°; C7-C8-C9-N10 -120°; C9-N10-O11-H32 180°; hydrogen bond O14-H···N10 2.23 Å | 2.59 |
| 3 | C1-C2-C4-O5 60°; C2-C4-O5-H27 171°; C1-C2-C6-C7 73°; C7-C8-C9-N10 -119°; C9-N10-O11-H32 -180°; hydrogen bond O14-H···N10 2.23 Å | 2.61 |
| 4 | C1-C2-C4-O5 61°; C2-C4-O5-H27 -83°; C1-C2-C6-C7 -48°; C7-C8-C9-N10 -120°; C9-N10-O11-H32 -180°; hydrogen bond O13-H···N10 2.23 Å; hydrogen bond N17-H···O14 2.29 Å | 4.80 |
| 5 | C1-C2-C4-O5 179°; C2-C4-O5-H27 -172°; C1-C2-C6-C7 -162°; C7-C8-C9-N10 -120°; C9-N10-O11-H32 180°; hydrogen bond O14-H···N10 2.22 Å; hydrogen bond N17-H···O13 2.27 Å | 5.67 |

O=S(=O)(c1nnn[nH]1)c1scc2c1C[C@H](B(O)O)CCC2:

| conformer | shape | relative energy (kcal/mol) |
| --- | --- | --- |
| 1 | O1-S2-C4-N5 -180°; O1-S2-C9-S10 -11°; C14-C15-B16-O17 -152°; C15-B16-O17-H27 -176°; C15-B16-O18-H28 -4°; hydrogen bond O18-H···O3 1.93 Å | 0.00 |
| 2 | O1-S2-C4-N5 -46°; O1-S2-C9-S10 -145°; C14-C15-B16-O17 67°; C15-B16-O17-H27 4°; C15-B16-O18-H28 -1°; hydrogen bond O17-H···N5 2.00 Å | 1.68 |
| 3 | O1-S2-C4-N5 -155°; O1-S2-C9-S10 -132°; C14-C15-B16-O17 -159°; C15-B16-O17-H27 -174°; C15-B16-O18-H28 172° | 5.43 |
| 4 | O1-S2-C4-N5 -47°; O1-S2-C9-S10 -138°; C14-C15-B16-O17 -19°; C15-B16-O17-H27 179°; C15-B16-O18-H28 -179° | 5.53 |
| 5 | O1-S2-C4-N5 -137°; O1-S2-C9-S10 -134°; C14-C15-B16-O17 -76°; C15-B16-O17-H27 -4°; C15-B16-O18-H28 5° | 6.14 |

N#CCC[C@H](CN)CC(=O)O:

| conformer | shape | relative energy (kcal/mol) |
| --- | --- | --- |
| 1 | C2-C3-C4-C5 -52°; C3-C4-C5-C6 -54°; C4-C5-C6-N7 -166°; C5-C6-N7-H19 -176°; C4-C5-C8-C9 70°; hydrogen bond O11-H···N7 1.86 Å | 0.00 |
| 2 | C2-C3-C4-C5 -49°; C3-C4-C5-C6 -58°; C4-C5-C6-N7 174°; C5-C6-N7-H19 173°; C4-C5-C8-C9 -70° | 1.22 |
| 3 | C2-C3-C4-C5 -70°; C3-C4-C5-C6 59°; C4-C5-C6-N7 -85°; C5-C6-N7-H19 100°; C4-C5-C8-C9 45°; hydrogen bond O11-H···N7 1.73 Å | 1.48 |
| 4 | C2-C3-C4-C5 -175°; C3-C4-C5-C6 70°; C4-C5-C6-N7 -177°; C5-C6-N7-H19 -177°; C4-C5-C8-C9 81°; hydrogen bond O11-H···N7 1.82 Å | 1.59 |
| 5 | C2-C3-C4-C5 -49°; C3-C4-C5-C6 -66°; C4-C5-C6-N7 66°; C5-C6-N7-H19 60°; C4-C5-C8-C9 -68° | 1.64 |